# Computed bonds broken and formed (isolated molecules, 298.15 K, bond dissociation enthalpies in kJ/mol, ±2 kJ/mol)

N#CC(O)(CO)C1CO1 + OO (hydrogen peroxide) -> OCO + N#CC(O)(O)C1CO1
Broken: C-C in N#CC(O)(CO)C1CO1 312, O-O in OO (hydrogen peroxide) 210
Formed: C-O in OCO 413, C-O in N#CC(O)(O)C1CO1 363
ΔH = 522 - 776 = -254 kJ/mol

N#CC(O)(COC(F)(F)F)C(N)=O + ClCl (chlorine) -> N#CC(O)(Cl)COC(F)(F)F + NC(=O)Cl
Broken: C-C in N#CC(O)(COC(F)(F)F)C(N)=O 318, Cl-Cl in ClCl (chlorine) 242
Formed: C-Cl in N#CC(O)(Cl)COC(F)(F)F 287, C-Cl in NC(=O)Cl 353
ΔH = 560 - 640 = -80 kJ/mol

N#CC(O)(CS)C1CCC1 + F (hydrogen fluoride) -> FC1CCC1 (fluorocyclobutane) + N#CC(O)CS
Broken: C-C in N#CC(O)(CS)C1CCC1 342, F-H in F (hydrogen fluoride) 570
Formed: C-F in FC1CCC1 (fluorocyclobutane) 488, C-H in N#CC(O)CS 364
ΔH = 912 - 852 = 60 kJ/mol